Conformers (calculated, isolated molecules, atoms numbered as in the SMILES, hydrogens last, ±0.4 kJ/mol)

**CSc1ncccc1S**

{"conformer": "1", "shape": "C1-S2-C3-N4 4°; C7-C8-S9-H16 -145°", "relative_energy_kj_per_mol": 0.0}
{"conformer": "2", "shape": "C1-S2-C3-N4 0°; C7-C8-S9-H16 180°", "relative_energy_kj_per_mol": 2.4}

**O=C[C@@H](Cc1ccc(F)cc1)c1ccncc1**

{"conformer": "1", "shape": "O1-C2-C3-C4 -3°; C2-C3-C4-C5 -173°; C3-C4-C5-C6 86°; C2-C3-C12-C13 131°", "relative_energy_kj_per_mol": 0.0}
{"conformer": "2", "shape": "O1-C2-C3-C4 17°; C2-C3-C4-C5 73°; C3-C4-C5-C6 90°; C2-C3-C12-C13 -44°", "relative_energy_kj_per_mol": 2.0}
{"conformer": "3", "shape": "O1-C2-C3-C4 -19°; C2-C3-C4-C5 -73°; C3-C4-C5-C6 94°; C2-C3-C12-C13 -59°", "relative_energy_kj_per_mol": 2.8}
{"conformer": "4", "shape": "O1-C2-C3-C4 98°; C2-C3-C4-C5 -174°; C3-C4-C5-C6 85°; C2-C3-C12-C13 121°", "relative_energy_kj_per_mol": 5.9}
{"conformer": "5", "shape": "O1-C2-C3-C4 -117°; C2-C3-C4-C5 -167°; C3-C4-C5-C6 88°; C2-C3-C12-C13 129°", "relative_energy_kj_per_mol": 6.3}

**OCC[C@@H]1CN[C@@H](S)C[C@@H]1/C=N/O**

{"conformer": "1", "shape": "H14-O1-C2-C3 52°; O1-C2-C3-C4 -66°; C2-C3-C4-C5 72°; N6-C7-S8-H24 77°; C9-C10-C11-N12 124°; C3 on C4 axial; S8 on C7 axial; C11 on C10 equatorial; hydrogen bond O1-H···N6 1.86 Å", "relative_energy_kj_per_mol": 0.0}
{"conformer": "2", "shape": "H14-O1-C2-C3 -179°; O1-C2-C3-C4 56°; C2-C3-C4-C5 -179°; N6-C7-S8-H24 59°; C9-C10-C11-N12 118°; C3 on C4 equatorial; S8 on C7 equatorial; C11 on C10 axial", "relative_energy_kj_per_mol": 2.7}
{"conformer": "3", "shape": "H14-O1-C2-C3 59°; O1-C2-C3-C4 -178°; C2-C3-C4-C5 -69°; N6-C7-S8-H24 59°; C9-C10-C11-N12 117°; C3 on C4 equatorial; S8 on C7 equatorial; C11 on C10 axial", "relative_energy_kj_per_mol": 9.2}
{"conformer": "4", "shape": "H14-O1-C2-C3 -178°; O1-C2-C3-C4 -176°; C2-C3-C4-C5 -69°; N6-C7-S8-H24 59°; C9-C10-C11-N12 116°; C3 on C4 equatorial; S8 on C7 equatorial; C11 on C10 axial", "relative_energy_kj_per_mol": 9.7}
{"conformer": "5", "shape": "H14-O1-C2-C3 -41°; O1-C2-C3-C4 -59°; C2-C3-C4-C5 -166°; N6-C7-S8-H24 155°; C9-C10-C11-N12 140°; C3 on C4 equatorial; S8 on C7 equatorial; C11 on C10 axial; hydrogen bond O1-H···N12 2.11 Å", "relative_energy_kj_per_mol": 11.0}

**OCC[C@@H]1CN[C@@H](S)C[C@H]1/C=N\O**

{"conformer": "1", "shape": "H14-O1-C2-C3 -63°; O1-C2-C3-C4 -56°; C2-C3-C4-C5 -63°; N6-C7-S8-H24 58°; C9-C10-C11-N12 -132°; C3 on C4 equatorial; S8 on C7 equatorial; C11 on C10 equatorial", "relative_energy_kj_per_mol": 0.0}
{"conformer": "2", "shape": "H14-O1-C2-C3 66°; O1-C2-C3-C4 75°; C2-C3-C4-C5 -64°; N6-C7-S8-H24 58°; C9-C10-C11-N12 -131°; C3 on C4 equatorial; S8 on C7 equatorial; C11 on C10 equatorial", "relative_energy_kj_per_mol": 1.9}
{"conformer": "3", "shape": "H14-O1-C2-C3 174°; O1-C2-C3-C4 170°; C2-C3-C4-C5 -167°; N6-C7-S8-H24 58°; C9-C10-C11-N12 -92°; C3 on C4 equatorial; S8 on C7 equatorial; C11 on C10 equatorial", "relative_energy_kj_per_mol": 5.6}
{"conformer": "4", "shape": "H14-O1-C2-C3 175°; O1-C2-C3-C4 55°; C2-C3-C4-C5 -173°; N6-C7-S8-H24 -156°; C9-C10-C11-N12 -86°; C3 on C4 equatorial; S8 on C7 equatorial; C11 on C10 equatorial", "relative_energy_kj_per_mol": 6.6}
{"conformer": "5", "shape": "H14-O1-C2-C3 173°; O1-C2-C3-C4 170°; C2-C3-C4-C5 -167°; N6-C7-S8-H24 -54°; C9-C10-C11-N12 -91°; C3 on C4 equatorial; S8 on C7 equatorial; C11 on C10 equatorial", "relative_energy_kj_per_mol": 9.9}

**O=[N+]([O-])c1ccc(/N=C/C=C\O)cc1**

{"conformer": "1", "shape": "O1-N2-C4-C5 -177°; C6-C7-N8-C9 -141°; N8-C9-C10-C11 0°; C10-C11-O12-H20 0°; hydrogen bond O12-H···N8 1.73 Å", "relative_energy_kj_per_mol": 0.0}
{"conformer": "2", "shape": "O1-N2-C4-C5 180°; C6-C7-N8-C9 -138°; N8-C9-C10-C11 -180°; C10-C11-O12-H20 179°", "relative_energy_kj_per_mol": 35.1}

**O=[N+]([O-])c1ccc(/N=C\C=C/O)cc1**

{"conformer": "1", "shape": "O1-N2-C4-C5 178°; C6-C7-N8-C9 109°; N8-C9-C10-C11 179°; C10-C11-O12-H20 180°", "relative_energy_kj_per_mol": 0.0}
{"conformer": "2", "shape": "O1-N2-C4-C5 -1°; C6-C7-N8-C9 92°; N8-C9-C10-C11 -180°; C10-C11-O12-H20 180°", "relative_energy_kj_per_mol": 0.0}
{"conformer": "3", "shape": "O1-N2-C4-C5 179°; C6-C7-N8-C9 92°; N8-C9-C10-C11 -180°; C10-C11-O12-H20 0°", "relative_energy_kj_per_mol": 1.9}
{"conformer": "4", "shape": "O1-N2-C4-C5 1°; C6-C7-N8-C9 60°; N8-C9-C10-C11 36°; C10-C11-O12-H20 -10°", "relative_energy_kj_per_mol": 6.2}